# Computed conformers (isolated molecules, atoms numbered as in the SMILES, hydrogens last, machine-learned potential, ±0.1 kcal/mol)

## O=S(=O)(Nc1ncnc2[nH]ccc12)[C@H]1C[C@H]2CCN[C@@H]21

| conformer | shape | energy above the lowest (kcal/mol) |
| --- | --- | --- |
| 1 | O1-S2-N4-C5 167°; S2-N4-C5-N6 -136°; O1-S2-C14-C15 75° | 0.00 |
| 2 | O1-S2-N4-C5 75°; S2-N4-C5-N6 137°; O1-S2-C14-C15 93° | 0.25 |
| 3 | O1-S2-N4-C5 162°; S2-N4-C5-N6 -145°; O1-S2-C14-C15 -44° | 1.11 |
| 4 | O1-S2-N4-C5 64°; S2-N4-C5-N6 126°; O1-S2-C14-C15 -41° | 1.35 |
| 5 | O1-S2-N4-C5 165°; S2-N4-C5-N6 -122°; O1-S2-C14-C15 76° | 1.73 |

## O=S(=O)(Nc1ncnc2[nH]ccc12)[C@H]1C[C@@H]2CCN[C@H]21

| conformer | shape | energy above the lowest (kcal/mol) |
| --- | --- | --- |
| 1 | O1-S2-N4-C5 -63°; S2-N4-C5-N6 -115°; O1-S2-C14-C15 -71° | 0.00 |
| 2 | O1-S2-N4-C5 -66°; S2-N4-C5-N6 -147°; O1-S2-C14-C15 -177° | 1.30 |
| 3 | O1-S2-N4-C5 -68°; S2-N4-C5-N6 -143°; O1-S2-C14-C15 -179° | 1.30 |
| 4 | O1-S2-N4-C5 36°; S2-N4-C5-N6 -145°; O1-S2-C14-C15 3°; hydrogen bond N4-H···N19 1.82 Å | 1.65 |

## CC(=O)Oc1nccc(Oc2ccccc2)n1

| conformer | shape | energy above the lowest (kcal/mol) |
| --- | --- | --- |
| 1 | C1-C2-O4-C5 -172°; C2-O4-C5-N6 -117°; C8-C9-O10-C11 172°; C9-O10-C11-C12 127° | 0.00 |
| 2 | C1-C2-O4-C5 -173°; C2-O4-C5-N6 -117°; C8-C9-O10-C11 173°; C9-O10-C11-C12 128° | 0.00 |

## C#Cc1cc(N(C)C)cc(N(C)C)c1

| conformer | shape | energy above the lowest (kcal/mol) |
| --- | --- | --- |
| 1 | C4-C5-N6-C7 164°; C9-C10-N11-C12 164° | 0.00 |
| 2 | C4-C5-N6-C7 -19°; C9-C10-N11-C12 -177° | 0.48 |